## Deprotonation enthalpies, calculated (isolated molecules, 298.15 K, from a machine-learned potential, ±2 kJ/mol)

### NC(=O)c1ccc2nc(C=O)[nH]c2c1

ion formed: atom; deprotonation enthalpy (kJ/mol)
NC(=O)c1ccc2nc(C=O)[n-]c2c1: N; 1372.9
[NH-]C(=O)c1ccc2nc(C=O)[nH]c2c1: N; 1452.9

### CC(=O)C(=O)CS(C)=O

CC(=O)C(=O)[CH-]S(C)=O: C; 1408.8
[CH2-]C(=O)C(=O)CS(C)=O: C; 1439.4
[CH2-]S(=O)CC(=O)C(C)=O: C; 1512.9

### CC(=O)OC(C)(C)CC1CC1

[CH2-]C(=O)OC(C)(C)CC1CC1: C; 1550.7

### COC(=O)c1ccc2nc(CO)[nH]c2c1

COC(=O)c1ccc2nc(CO)[n-]c2c1: N; 1372.9
COC(=O)c1ccc2nc(C[O-])[nH]c2c1: O; 1466.0

### COC(NC(=O)c1ccccc1)C(=O)O

COC(NC(=O)c1ccccc1)C(=O)[O-]: O; 1377.9
COC([N-]C(=O)c1ccccc1)C(=O)O: N; 1388.5
CO[C-](NC(=O)c1ccccc1)C(=O)O: C; 1505.8